## Calculated acidities (gas phase, 298.15 K, ±0.02 eV)

### CC(=O)c1cccc(S(=O)(=O)NCC2CC2)c1

| ion formed | atom | deprotonation enthalpy (eV) |
| --- | --- | --- |
| CC(=O)c1cccc(S(=O)(=O)[N-]CC2CC2)c1 | N | 14.684 |
| [CH2-]C(=O)c1cccc(S(=O)(=O)NCC2CC2)c1 | C | 15.183 |

### CN(C)NC(=O)NOC(F)(F)F

| ion formed | atom | deprotonation enthalpy (eV) |
| --- | --- | --- |
| CN(C)NC(=O)[N-]OC(F)(F)F | N | 14.619 |
| CN(C)[N-]C(=O)NOC(F)(F)F | N | 14.916 |

### C=CC(=O)CCO

| ion formed | atom | deprotonation enthalpy (eV) |
| --- | --- | --- |
| C=CC(=O)[CH-]CO | C | 15.314 |
| C=CC(=O)CC[O-] | O | 15.916 |

### FC1Cc2[nH]cnc21

| ion formed | atom | deprotonation enthalpy (eV) |
| --- | --- | --- |
| FC1Cc2[n-]cnc21 | N | 14.772 |

### C=Cc1cncc(NC(C)=O)c1

| ion formed | atom | deprotonation enthalpy (eV) |
| --- | --- | --- |
| C=Cc1cncc([N-]C(C)=O)c1 | N | 14.832 |
| C=Cc1cncc(NC([CH2-])=O)c1 | C | 15.702 |

### C#Cc1occc1CC(OCO)C(F)(F)F

| ion formed | atom | deprotonation enthalpy (eV) |
| --- | --- | --- |
| [C-]#Cc1occc1CC(OCO)C(F)(F)F | C | 15.128 |
| C#Cc1occc1CC(OC[O-])C(F)(F)F | O | 15.193 |

### CC(=O)NCC(=O)C=CCC(C)(C)C

| ion formed | atom | deprotonation enthalpy (eV) |
| --- | --- | --- |
| CC(=O)N[CH-]C(=O)C=CCC(C)(C)C | C | 15.090 |
| CC(=O)[N-]CC(=O)C=CCC(C)(C)C | N | 15.294 |
| [CH2-]C(=O)NCC(=O)C=CCC(C)(C)C | C | 15.926 |